# Tautomeric equilibria, calculated (gas phase, 298.15 K, machine-learned potential, ±0.5 kcal/mol)

tautomer A: tautomer B | ΔH (A to B) (kcal/mol) | ΔG (A to B) (kcal/mol)
COC(=O)CC(Cl)C(C)(C)C: COC(O)=CC(Cl)C(C)(C)C | 23.3 | 23.3